**Conformers of CO[C@@H]1CCSCSC[C@@H]1S(=O)(=O)NC1CC[C@@H]2CCC[C@H]2CC1, computed (isolated molecules, atoms numbered as in the SMILES, hydrogens last, ±0.004 eV)**

conformer: shape | relative energy (eV)
1: C1-O2-C3-C4 -77°; C9-C10-S11-O12 175°; C10-S11-N14-C15 94°; S11-N14-C15-C16 85° | 0.000
2: C1-O2-C3-C4 -77°; C9-C10-S11-O12 174°; C10-S11-N14-C15 94°; S11-N14-C15-C16 82° | 0.000
3: C1-O2-C3-C4 -147°; C9-C10-S11-O12 -50°; C10-S11-N14-C15 88°; S11-N14-C15-C16 82° | 0.024
4: C1-O2-C3-C4 -80°; C9-C10-S11-O12 59°; C10-S11-N14-C15 118°; S11-N14-C15-C16 75° | 0.041
5: C1-O2-C3-C4 -144°; C9-C10-S11-O12 -70°; C10-S11-N14-C15 116°; S11-N14-C15-C16 -158° | 0.093